Conformers of C(=N/c1ccccc1)/n1cnnn1, calculated (isolated molecules, atoms numbered as in the SMILES, hydrogens last, from a machine-learned potential, ±0.1 kcal/mol)

conformer: shape | energy above the lowest (kcal/mol)
1: C1-N2-C3-C4 92°; N2-C1-N9-C10 0° | 0.00
2: C1-N2-C3-C4 92°; N2-C1-N9-C10 179° | 4.67